## Calculated tautomers (gas phase, 298.15 K, from a machine-learned potential, ±0.4 kcal/mol)

tautomer A,tautomer B,ΔH (A to B) (kcal/mol),ΔG (A to B) (kcal/mol)
N#CN1CC(S)C=C1O,N#CN1CC(S)CC1=O,-21.4,-21.2
N#CN1CCC=C1O,N#CN1CCCC1=O,-23.4,-23.3